**Isomers, calculated (isolated molecules, 298.15 K)**

C14H19N (±1 kJ/mol)

{"isomer": "N[C@H]1CCCC[C@H]1/C=C\\c1ccccc1", "relative_enthalpy_kj_per_mol": 10}
{"isomer": "N[C@H]1CCCC[C@H]1/C=C/c1ccccc1", "relative_enthalpy_kj_per_mol": 2}
{"isomer": "N[C@H]1CCCC[C@@H]1/C=C/c1ccccc1", "relative_enthalpy_kj_per_mol": 2}
{"isomer": "N[C@H]1CCCC[C@@H]1/C=C\\c1ccccc1", "relative_enthalpy_kj_per_mol": 0}

C13H11N (±1 kJ/mol)

{"isomer": "CC#C/C=C/c1cccc(CC#N)c1", "relative_enthalpy_kj_per_mol": 7}
{"isomer": "CC#C/C=C\\c1cccc(CC#N)c1", "relative_enthalpy_kj_per_mol": 0}

C10H12N2O (±2 kJ/mol)

{"isomer": "CCc1nc2ccc(OC)cc2[nH]1", "relative_enthalpy_kj_per_mol": 64}
{"isomer": "CCc1ccc2nc(OC)[nH]c2c1", "relative_enthalpy_kj_per_mol": 47}
{"isomer": "CCc1nc2ccc(CO)cc2[nH]1", "relative_enthalpy_kj_per_mol": 34}
{"isomer": "CC(C)c1nc2ccc(O)cc2[nH]1", "relative_enthalpy_kj_per_mol": 14}
{"isomer": "CC(C)c1ccc2nc(O)[nH]c2c1", "relative_enthalpy_kj_per_mol": 0}